**Conformers, computed (gas phase, atoms numbered as in the SMILES, hydrogens last, ±0.4 kJ/mol)**

O=C(O)[C@@H](NS)c1ccncc1

| conformer | shape | ΔE (kJ/mol) |
| --- | --- | --- |
| 1 | O1-C2-O3-H13 -1°; O1-C2-C4-N5 -23°; C2-C4-N5-S6 -65°; C4-N5-S6-H16 66°; C2-C4-C7-C8 -46° | 0.00 |
| 2 | O1-C2-O3-H13 -1°; O1-C2-C4-N5 -29°; C2-C4-N5-S6 178°; C4-N5-S6-H16 -64°; C2-C4-C7-C8 122° | 0.82 |
| 3 | O1-C2-O3-H13 -1°; O1-C2-C4-N5 5°; C2-C4-N5-S6 -155°; C4-N5-S6-H16 -106°; C2-C4-C7-C8 94° | 5.21 |
| 4 | O1-C2-O3-H13 -1°; O1-C2-C4-N5 140°; C2-C4-N5-S6 -173°; C4-N5-S6-H16 -62°; C2-C4-C7-C8 115° | 7.56 |
| 5 | O1-C2-O3-H13 178°; O1-C2-C4-N5 -159°; C2-C4-N5-S6 -156°; C4-N5-S6-H16 -61°; C2-C4-C7-C8 137° | 10.73 |

C#CC/C=C/C=C/CO

| conformer | shape | ΔE (kJ/mol) |
| --- | --- | --- |
| 1 | C2-C3-C4-C5 0°; C4-C5-C6-C7 -180°; C6-C7-C8-O9 119°; C7-C8-O9-H19 -54° | 0.00 |
| 2 | C2-C3-C4-C5 122°; C4-C5-C6-C7 179°; C6-C7-C8-O9 119°; C7-C8-O9-H19 -55° | 2.57 |
| 3 | C2-C3-C4-C5 122°; C4-C5-C6-C7 179°; C6-C7-C8-O9 -121°; C7-C8-O9-H19 55° | 2.67 |
| 4 | C2-C3-C4-C5 -122°; C4-C5-C6-C7 -179°; C6-C7-C8-O9 -6°; C7-C8-O9-H19 -62° | 4.44 |
| 5 | C2-C3-C4-C5 0°; C4-C5-C6-C7 -180°; C6-C7-C8-O9 125°; C7-C8-O9-H19 170° | 5.37 |

C#CC/C=C\C=C\CO

| conformer | shape | ΔE (kJ/mol) |
| --- | --- | --- |
| 1 | C2-C3-C4-C5 115°; C4-C5-C6-C7 179°; C6-C7-C8-O9 -120°; C7-C8-O9-H19 55° | 0.00 |
| 2 | C2-C3-C4-C5 -116°; C4-C5-C6-C7 180°; C6-C7-C8-O9 -121°; C7-C8-O9-H19 56° | 0.19 |
| 3 | C2-C3-C4-C5 -121°; C4-C5-C6-C7 179°; C6-C7-C8-O9 -1°; C7-C8-O9-H19 179° | 2.49 |
| 4 | C2-C3-C4-C5 121°; C4-C5-C6-C7 180°; C6-C7-C8-O9 126°; C7-C8-O9-H19 168° | 4.83 |
| 5 | C2-C3-C4-C5 125°; C4-C5-C6-C7 179°; C6-C7-C8-O9 -125°; C7-C8-O9-H19 -171° | 5.13 |

C#CCCC(=O)Cc1ccncc1

| conformer | shape | ΔE (kJ/mol) |
| --- | --- | --- |
| 1 | C2-C3-C4-C5 -178°; C3-C4-C5-O6 8°; C4-C5-C7-C8 84°; C5-C7-C8-C9 66° | 0.00 |
| 2 | C2-C3-C4-C5 180°; C3-C4-C5-O6 5°; C4-C5-C7-C8 78°; C5-C7-C8-C9 60° | 0.07 |
| 3 | C2-C3-C4-C5 71°; C3-C4-C5-O6 41°; C4-C5-C7-C8 79°; C5-C7-C8-C9 72° | 0.69 |
| 4 | C2-C3-C4-C5 180°; C3-C4-C5-O6 -5°; C4-C5-C7-C8 165°; C5-C7-C8-C9 -105° | 3.48 |
| 5 | C2-C3-C4-C5 -179°; C3-C4-C5-O6 5°; C4-C5-C7-C8 -148°; C5-C7-C8-C9 114° | 3.69 |

CC(C)(C)[C@@H]1CC[C@@H](S(N)(=O)=O)[C@H](Cc2cnoc2)C1

| conformer | shape | ΔE (kJ/mol) |
| --- | --- | --- |
| 1 | C1-C2-C5-C6 60°; C7-C8-S9-N10 -53°; C8-S9-N10-H36 109°; C8-C13-C14-C15 -60°; C13-C14-C15-C16 90°; C2 on C5 equatorial; S9 on C8 equatorial; C14 on C13 equatorial | 0.00 |
| 2 | C1-C2-C5-C6 -59°; C7-C8-S9-N10 69°; C8-S9-N10-H36 119°; C8-C13-C14-C15 -59°; C13-C14-C15-C16 89°; C2 on C5 equatorial; S9 on C8 equatorial; C14 on C13 equatorial | 2.70 |
| 3 | C1-C2-C5-C6 -62°; C7-C8-S9-N10 -51°; C8-S9-N10-H36 68°; C8-C13-C14-C15 -60°; C13-C14-C15-C16 90°; C2 on C5 equatorial; S9 on C8 equatorial; C14 on C13 equatorial | 5.37 |
| 4 | C1-C2-C5-C6 -175°; C7-C8-S9-N10 -158°; C8-S9-N10-H36 -118°; C8-C13-C14-C15 -68°; C13-C14-C15-C16 75°; C2 on C5 equatorial; S9 on C8 equatorial; C14 on C13 equatorial | 9.47 |
| 5 | C1-C2-C5-C6 64°; C7-C8-S9-N10 -156°; C8-S9-N10-H36 -122°; C8-C13-C14-C15 180°; C13-C14-C15-C16 99°; C2 on C5 equatorial; S9 on C8 equatorial; C14 on C13 equatorial | 10.75 |

CC(C)(C)[C@@H]1CC[C@H](S(N)(=O)=O)[C@@H](Cc2cnoc2)C1

| conformer | shape | ΔE (kJ/mol) |
| --- | --- | --- |
| 1 | C1-C2-C5-C6 -56°; C7-C8-S9-N10 60°; C8-S9-N10-H36 -122°; C8-C13-C14-C15 -68°; C13-C14-C15-C16 166°; C2 on C5 equatorial; S9 on C8 axial; C14 on C13 axial | 0.00 |
| 2 | C1-C2-C5-C6 64°; C7-C8-S9-N10 65°; C8-S9-N10-H36 67°; C8-C13-C14-C15 -58°; C13-C14-C15-C16 -46°; C2 on C5 equatorial; S9 on C8 axial; C14 on C13 axial | 7.22 |
| 3 | C1-C2-C5-C6 -166°; C7-C8-S9-N10 58°; C8-S9-N10-H36 -116°; C8-C13-C14-C15 54°; C13-C14-C15-C16 79° | 8.15 |
| 4 | C1-C2-C5-C6 72°; C7-C8-S9-N10 -58°; C8-S9-N10-H36 111°; C8-C13-C14-C15 -167°; C13-C14-C15-C16 72° | 8.77 |
| 5 | C1-C2-C5-C6 -49°; C7-C8-S9-N10 -65°; C8-S9-N10-H36 -119°; C8-C13-C14-C15 56°; C13-C14-C15-C16 90° | 11.58 |